Tautomeric equilibria, computed (gas phase, 298.15 K, machine-learned potential, ±0.02 eV)

tautomer A: tautomer B | ΔH (A to B) (eV) | ΔG (A to B) (eV)
C=C(O)OCCC(Cl)C(F)(F)F: CC(=O)OCCC(Cl)C(F)(F)F | -1.212 | -1.235